Bond dissociation enthalpies, computed (isolated molecules, 298.15 K, some bonds left out, ±0.5 kcal/mol):

C=CCC=CCC(C)C

bond: radicals formed; bond dissociation enthalpy (kcal/mol)
C-C: [CH2]C=CCC=C + C[CH]C; 73.6
C-H: C=C[CH]C=CCC(C)C + [H]; 77.9
C-C: [CH]=C + [CH2]C=CCC(C)C; 85.7
C-H: C=CCC=C[CH]C(C)C + [H]; 86.3
C-C: [CH2]C=C + [CH]=CCC(C)C; 86.4
C-C: C=CCC=CC[CH]C + [CH3]; 88.9
C-H: C=CCC=CC[C](C)C + [H]; 97.3
C-C: [CH]=CCC=C + [CH2]C(C)C; 101.5
C-H: [CH2]C(C)CC=CCC=C + [H]; 101.8
C-H: C=[C]CC=CCC(C)C + [H]; 107.7
C-H: C=CCC=[C]CC(C)C + [H]; 108.3
C-H: C=CC[C]=CCC(C)C + [H]; 108.8
C-H: [CH]=CCC=CCC(C)C + [H]; 111.2

CSC=CCC(N)=O

C-S: [CH3] + NC(=O)CC=C[S]; 66.5
C-C: [CH2]C=CSC + N[C]=O; 70.3
C-H: CSC=C[CH]C(N)=O + [H]; 79.6
C-S: C[S] + [CH]=CCC(N)=O; 86.5
C-H: [CH2]SC=CCC(N)=O + [H]; 94.4
C-C: [CH]=CSC + [CH2]C(N)=O; 98.9
C-N: CSC=CC[C]=O + [NH2]; 99.4
C-H: CS[C]=CCC(N)=O + [H]; 103.7
C-H: CSC=[C]CC(N)=O + [H]; 108.5
N-H: CSC=CCC([NH])=O + [H]; 113.2

C#CCC(=O)NCC=O

C-C: C#CCC(=O)N[CH2] + [CH]=O; 77.4
C-C: C#C[CH2] + O=[C]NCC=O; 77.9
C-H: C#CCC(=O)N[CH]C=O + [H]; 80.5
C-H: C#C[CH]C(=O)NCC=O + [H]; 86.6
C-H: C#CCC(=O)NC[C]=O + [H]; 91.2
C-N: C#CCC([NH])=O + [CH2]C=O; 92.2
C-N: C#CC[C]=O + [NH]CC=O; 100.4
N-H: C#CCC(=O)[N]CC=O + [H]; 112.5
C-C: [C]#C + [CH2]C(=O)NCC=O; 121.7
C-H: [C]#CCC(=O)NCC=O + [H]; 133.8

COOCC(O)CCO

O-O: C[O] + [O]CC(O)CCO; 38.2
C-O: [CH3] + [O]OCC(O)CCO; 67.9
C-O: CO[O] + [CH2]C(O)CCO; 70.7
C-C: COOC[CH]O + [CH2]CO; 88.0
C-C: [CH2]C(O)COOC + [CH2]O; 88.6
C-H: COOCC(O)C[CH]O + [H]; 93.5
C-H: COOC[C](O)CCO + [H]; 95.3
C-O: [CH2]CC(O)COOC + [OH]; 95.6
C-O: COOC[CH]CCO + [OH]; 96.0
C-H: COOCC(O)[CH]CO + [H]; 101.0
O-H: COOCC(O)CC[O] + [H]; 106.4
O-H: COOCC([O])CCO + [H]; 107.8

c1[nH]nc2c1NCC2

N-H: c1[nH]nc2c1[N]CC2 + [H]; 81.2
C-H: [CH]1CNc2c[nH]nc21 + [H]; 87.4
N-H: C1=C2NCCC2=N[N]1 + [H]; 90.1
C-H: [CH]1Cc2n[nH]cc2N1 + [H]; 91.3
C-H: [c]1[nH]nc2c1NCC2 + [H]; 114.6

N#CC1COC(N)C1

C-N: N#CC1C[CH]OC1 + [NH2]; 88.3
C-H: N#C[C]1COC(N)C1 + [H]; 89.6
C-H: N#CC1[CH]OC(N)C1 + [H]; 93.9
C-H: N#CC1CO[C](N)C1 + [H]; 94.2
C-H: N#CC1[CH]C(N)OC1 + [H]; 100.0
N-H: N#CC1COC([NH])C1 + [H]; 103.1
C-C: [C]#N + NC1C[CH]CO1; 117.7